# Conformers of C=Cc1cccc(C)c1, computed (gas phase, atoms numbered as in the SMILES, hydrogens last, ±0.4 kJ/mol)

conformer,shape,energy above the lowest (kJ/mol)
1,C1-C2-C3-C4 178°,0.00
2,C1-C2-C3-C4 -5°,0.01